Computed tautomeric equilibria (gas phase, 298.15 K, from a machine-learned potential, ±0.02 eV)

| tautomer A | tautomer B | ΔH (A to B) (eV) | ΔG (A to B) (eV) | B at equilibrium (%) |
| --- | --- | --- | --- | --- |
| OC(=NOC(F)(F)F)NC(F)(F)F | O=C(NOC(F)(F)F)NC(F)(F)F | -0.320 | -0.323 | >99 |
| OC(=NC(F)(F)F)NOC(F)(F)F | O=C(NOC(F)(F)F)NC(F)(F)F | -0.526 | -0.543 | >99 |
| OC(=NS)N=C1CC=CO1 | O=C(NS)Nc1ccco1 | -0.810 | -0.840 | >99 |
| O=C(N=C1CC=CO1)NS | O=C(NS)Nc1ccco1 | -0.324 | -0.341 | >99 |
| OC(=Nc1ccco1)NS | O=C(NS)Nc1ccco1 | -0.526 | -0.539 | >99 |
| OC(=NS)Nc1ccco1 | O=C(NS)Nc1ccco1 | -0.587 | -0.601 | >99 |